Conformers, computed (isolated molecules, atoms numbered as in the SMILES, hydrogens last, from a machine-learned potential, ±0.1 kcal/mol)

**Nc1nc(CC(F)F)c(Cl)cc1S(N)(=O)=O**

conformer	shape	ΔE (kcal/mol)
1	H17-N1-C2-N3 12°; N3-C4-C5-C6 103°; C4-C5-C6-F7 -62°; C11-C12-S13-N14 110°; C12-S13-N14-H23 62°; hydrogen bond N1-H···O15 2.11 Å	0.00
2	H17-N1-C2-N3 -154°; N3-C4-C5-C6 -69°; C4-C5-C6-F7 -66°; C11-C12-S13-N14 -105°; C12-S13-N14-H23 105°; hydrogen bond N1-H···O15 2.08 Å	0.75
3	H17-N1-C2-N3 -154°; N3-C4-C5-C6 23°; C4-C5-C6-F7 67°; C11-C12-S13-N14 -105°; C12-S13-N14-H23 -122°; hydrogen bond N1-H···O16 2.08 Å	1.09
4	H17-N1-C2-N3 -154°; N3-C4-C5-C6 101°; C4-C5-C6-F7 -180°; C11-C12-S13-N14 -105°; C12-S13-N14-H23 110°; hydrogen bond N1-H···O16 2.08 Å	1.09
5	H17-N1-C2-N3 -153°; N3-C4-C5-C6 87°; C4-C5-C6-F7 57°; C11-C12-S13-N14 -105°; C12-S13-N14-H23 -121°; hydrogen bond N1-H···O16 2.08 Å	2.46

**Nc1nc(CN[C@H]2CCCN2)cc(OC[C@]23CCOC[C@H]2C3)n1**

conformer	shape	ΔE (kcal/mol)
1	H24-N1-C2-N3 13°; N3-C4-C5-N6 -107°; C4-C5-N6-C7 67°; C5-N6-C7-C8 174°; C12-C13-O14-C15 -157°	0.00
2	H24-N1-C2-N3 17°; N3-C4-C5-N6 -53°; C4-C5-N6-C7 -62°; C5-N6-C7-C8 180°; C12-C13-O14-C15 -178°	0.94
3	H24-N1-C2-N3 16°; N3-C4-C5-N6 -99°; C4-C5-N6-C7 85°; C5-N6-C7-C8 -172°; C12-C13-O14-C15 177°; hydrogen bond N11-H···N3 2.18 Å	1.36
4	H24-N1-C2-N3 -163°; N3-C4-C5-N6 94°; C4-C5-N6-C7 179°; C5-N6-C7-C8 81°; C12-C13-O14-C15 -180°	3.13
5	H24-N1-C2-N3 -17°; N3-C4-C5-N6 -93°; C4-C5-N6-C7 59°; C5-N6-C7-C8 62°; C12-C13-O14-C15 178°	3.58